**Vibrations, calculated (gas phase, harmonic)**

**C[C@]1(C#CF)CCN[C@H](CN)[C@H]1N, C9H16FN3**

Vibrational wavenumbers, cm⁻¹: 51, 75, 101, 123, 154, 192, 218, 238, 241, 266, 293, 301, 324, 330, 348, 383, 393, 428, 475, 528, 531, 603, 613, 645, 816, 842, 862, 879, 886, 919, 970, 982, 1015, 1044, 1062, 1076, 1107, 1134, 1144, 1151, 1186, 1200, 1209, 1218, 1251, 1267, 1296, 1335, 1354, 1362, 1369, 1379, 1401, 1410, 1415, 1437, 1478, 1493, 1496, 1498, 1510, 1511, 1659, 1664, 2386, 2932, 2963, 3008, 3033, 3034, 3038, 3083, 3090, 3115, 3122, 3132, 3490, 3516, 3523, 3587, 3607
Zero-point energy: 158.4 kcal/mol
Entropy at 298.15 K (vibrations below 60 cm^-1 counted as 60): 480.7 J/(mol K)
Rotational constants (GHz): 1.007, 0.521, 0.497

**C[C@]1(C#CF)CCN[C@H](CN)[C@@H]1N, C9H16FN3**

Vibrational wavenumbers, cm⁻¹: 63, 71, 104, 144, 176, 224, 254, 257, 276, 281, 316, 319, 334, 348, 355, 376, 403, 444, 492, 528, 538, 603, 695, 707, 814, 842, 858, 882, 905, 937, 956, 979, 1005, 1023, 1033, 1069, 1104, 1116, 1137, 1156, 1163, 1194, 1200, 1249, 1270, 1298, 1311, 1332, 1356, 1363, 1382, 1390, 1398, 1404, 1420, 1429, 1474, 1497, 1501, 1504, 1510, 1513, 1658, 1664, 2388, 2959, 3010, 3035, 3039, 3042, 3049, 3073, 3087, 3099, 3114, 3126, 3472, 3480, 3503, 3585, 3587
Zero-point energy: 159.0 kcal/mol
Entropy at 298.15 K (vibrations below 60 cm^-1 counted as 60): 470.8 J/(mol K)
Rotational constants (GHz): 1.104, 0.531, 0.479

**C[C@]1(C#CF)CCN[C@@H](CN)[C@H]1N, C9H16FN3**

Vibrational wavenumbers, cm⁻¹: 64, 69, 115, 143, 164, 197, 227, 253, 261, 300, 309, 314, 325, 345, 348, 369, 400, 422, 474, 504, 559, 582, 682, 721, 810, 834, 857, 888, 902, 949, 952, 971, 1005, 1007, 1048, 1070, 1094, 1117, 1136, 1149, 1186, 1196, 1206, 1231, 1266, 1277, 1305, 1323, 1336, 1364, 1372, 1386, 1405, 1413, 1417, 1435, 1482, 1490, 1501, 1504, 1508, 1518, 1645, 1660, 2388, 2926, 2951, 3005, 3029, 3044, 3047, 3084, 3096, 3118, 3125, 3136, 3494, 3507, 3526, 3586, 3596
Zero-point energy: 158.7 kcal/mol
Entropy at 298.15 K (vibrations below 60 cm^-1 counted as 60): 474.5 J/(mol K)
Rotational constants (GHz): 1.526, 0.434, 0.395

**C[C@]1(C#CF)CCN[C@@H](CN)[C@@H]1N, C9H16FN3**

Vibrational wavenumbers, cm⁻¹: 61, 73, 88, 130, 162, 210, 237, 268, 270, 298, 309, 320, 328, 344, 355, 372, 378, 449, 469, 510, 524, 595, 612, 723, 807, 845, 865, 887, 916, 939, 958, 969, 1010, 1014, 1045, 1099, 1122, 1134, 1138, 1169, 1176, 1189, 1199, 1244, 1269, 1278, 1308, 1324, 1328, 1362, 1380, 1388, 1395, 1419, 1431, 1442, 1480, 1489, 1501, 1505, 1521, 1530, 1649, 1664, 2388, 2958, 2966, 2971, 3022, 3046, 3052, 3082, 3085, 3097, 3129, 3146, 3484, 3504, 3510, 3561, 3593
Zero-point energy: 158.8 kcal/mol
Entropy at 298.15 K (vibrations below 60 cm^-1 counted as 60): 476.2 J/(mol K)
Rotational constants (GHz): 1.193, 0.501, 0.428

**C[C@]1(C#Cc2cccnn2)[C@@H]([Si](C)(C)C)[C@@]1(F)CO, C14H19FN2OSi**

Vibrational wavenumbers, cm⁻¹: 14, 27, 37, 48, 80, 94, 111, 120, 151, 156, 161, 169, 183, 192, 201, 211, 231, 237, 243, 254, 274, 279, 331, 352, 362, 371, 391, 447, 494, 515, 550, 566, 627, 633, 642, 672, 686, 701, 708, 723, 758, 759, 784, 801, 823, 839, 867, 873, 882, 943, 957, 969, 979, 1006, 1010, 1035, 1062, 1070, 1102, 1108, 1123, 1156, 1164, 1198, 1226, 1253, 1286, 1288, 1289, 1300, 1354, 1384, 1399, 1405, 1419, 1458, 1461, 1462, 1465, 1470, 1472, 1475, 1485, 1497, 1505, 1509, 1587, 1623, 2293, 3024, 3024, 3025, 3033, 3046, 3102, 3107, 3108, 3110, 3112, 3113, 3118, 3125, 3147, 3152, 3195, 3207, 3220, 3835
Zero-point energy: 189.7 kcal/mol
Entropy at 298.15 K (vibrations below 60 cm^-1 counted as 60): 638.4 J/(mol K)
Rotational constants (GHz): 0.509, 0.199, 0.182